Tautomeric equilibria (calculated, gas phase, 298.15 K, ±0.7 kcal/mol)

tautomer A: tautomer B | ΔH (A to B) (kcal/mol) | ΔG (A to B) (kcal/mol)
- C=CC=C(O)Nc1cccc(-c2ccccc2)c1: C=CCC(=O)Nc1cccc(-c2ccccc2)c1 | -19.4 | -19.6
- C=CCC(O)=Nc1cccc(-c2ccccc2)c1: C=CCC(=O)Nc1cccc(-c2ccccc2)c1 | -11.2 | -11.7
- C=CC=C(O)Nc1cccc(C(C)(C)C)c1: C=CCC(=O)Nc1cccc(C(C)(C)C)c1 | -19.4 | -19.4
- C=CCC(O)=Nc1cccc(C(C)(C)C)c1: C=CCC(=O)Nc1cccc(C(C)(C)C)c1 | -10.9 | -11.4
- C=CC=C(O)Nc1cccc(C(C)=O)c1: C=CCC(=O)Nc1cccc(C(C)=O)c1 | -19.7 | -19.7
- C=CC=C(O)Nc1cccc(C(=C)O)c1: C=CCC(=O)Nc1cccc(C(C)=O)c1 | -32.1 | -32.4
- C=CCC(O)=Nc1cccc(C(=C)O)c1: C=CCC(=O)Nc1cccc(C(C)=O)c1 | -24.7 | -25.2
- C=CCC(O)=Nc1cccc(C(C)=O)c1: C=CCC(=O)Nc1cccc(C(C)=O)c1 | -11.9 | -12.0